Conformers, calculated (gas phase, atoms numbered as in the SMILES, hydrogens last, from a machine-learned potential, ±0.4 kJ/mol)

FCCOCOC(F)(F)F

| conformer | shape | energy above the lowest (kJ/mol) |
| --- | --- | --- |
| 1 | F1-C2-C3-O4 71°; C2-C3-O4-C5 -165°; C3-O4-C5-O6 -65°; O4-C5-O6-C7 -68°; C5-O6-C7-F8 75° | 0.0 |
| 2 | F1-C2-C3-O4 73°; C2-C3-O4-C5 -177°; C3-O4-C5-O6 69°; O4-C5-O6-C7 87°; C5-O6-C7-F8 180° | 4.2 |
| 3 | F1-C2-C3-O4 -71°; C2-C3-O4-C5 167°; C3-O4-C5-O6 68°; O4-C5-O6-C7 178°; C5-O6-C7-F8 -61° | 5.6 |
| 4 | F1-C2-C3-O4 170°; C2-C3-O4-C5 93°; C3-O4-C5-O6 -69°; O4-C5-O6-C7 -84°; C5-O6-C7-F8 179° | 6.0 |
| 5 | F1-C2-C3-O4 -58°; C2-C3-O4-C5 -59°; C3-O4-C5-O6 -58°; O4-C5-O6-C7 -81°; C5-O6-C7-F8 61° | 8.1 |

CC(=O)C[C@H]1N[C@@H]1CO

| conformer | shape | energy above the lowest (kJ/mol) |
| --- | --- | --- |
| 1 | C1-C2-C4-C5 -113°; C2-C4-C5-N6 -49°; N6-C7-C8-O9 -33°; C7-C8-O9-H20 41°; hydrogen bond N6-H···O3 2.19 Å; hydrogen bond O9-H···N6 2.16 Å | 0.0 |
| 2 | C1-C2-C4-C5 58°; C2-C4-C5-N6 68°; N6-C7-C8-O9 -33°; C7-C8-O9-H20 43°; hydrogen bond O9-H···N6 2.18 Å | 2.5 |
| 3 | C1-C2-C4-C5 -175°; C2-C4-C5-N6 -156°; N6-C7-C8-O9 -153°; C7-C8-O9-H20 42°; hydrogen bond O9-H···O3 2.29 Å | 3.4 |
| 4 | C1-C2-C4-C5 -111°; C2-C4-C5-N6 -49°; N6-C7-C8-O9 70°; C7-C8-O9-H20 -54°; hydrogen bond N6-H···O3 2.19 Å | 4.4 |
| 5 | C1-C2-C4-C5 -178°; C2-C4-C5-N6 -163°; N6-C7-C8-O9 71°; C7-C8-O9-H20 -56° | 6.1 |